# Calculated tautomeric equilibria (isolated molecules, 298.15 K, ±0.2 to 0.7 kcal/mol)

tautomer A: tautomer B; ΔH (A to B) (kcal/mol); ΔG (A to B) (kcal/mol); B at equilibrium (%)
COCC(=N)OC(C)=O: C=C(O)OC(=N)COC; 18.5; 19.6; <1
CC(=O)NCC(C)N(C)C: CC(O)=NCC(C)N(C)C; 11.0; 12.6; <1
CC(=O)NCC(C)N(C)C: C=C(O)NCC(C)N(C)C; 24.4; 25.3; <1
CN(C)c1nc(S(C)(=O)=O)c[nH]1: CN(C)c1ncc(S(C)(=O)=O)[nH]1; -0.2; -0.3; 63
CC(=O)NC1CC(OC(C)=O)C(=O)O1: CC(=O)OC1=C(O)OC(N=C(C)O)C1; 36.1; 36.4; <1
CC(=O)NC1CC(OC(C)=O)C(=O)O1: C=C(O)OC1=C(O)OC(N=C(C)O)C1; 63.7; 64.7; <1
CC(=O)NC1CC(OC(C)=O)C(=O)O1: C=C(O)OC1CC(N=C(C)O)OC1=O; 37.0; 38.5; <1
CC(=O)NC1CC(OC(C)=O)C(=O)O1: CC(=O)OC1CC(N=C(C)O)OC1=O; 12.6; 12.7; <1
CC(=O)NCC(=O)C=CCC(C)C: C=C(O)NCC(=O)C=CCC(C)C; 25.9; 26.8; <1
CC(=O)NCC(=O)C=CCC(C)C: C=C(O)N=CC(=O)CCCC(C)C; 24.5; 26.1; <1
CC(=O)NCC(=O)C=CCC(C)C: C=C(O)NC=C(O)CC=CC(C)C; 36.1; 36.9; <1
CC(=O)NCC(=O)C=CCC(C)C: C=C(O)NC=C(O)C=CCC(C)C; 32.1; 33.7; <1
C=NC(C)=O: C=NC(=C)O; 14.5; 15.4; <1
NC(=O)c1nc(F)co1: N=C(O)c1nc(F)co1; 12.8; 13.2; <1
C=COC(C=C)C=O: C=COC(C=C)=CO; 1.5; 1.3; 9
CSNC(=S)Nc1cccs1: CSNC(=S)N=C1CC=CS1; 12.7; 12.6; <1
CSNC(=S)Nc1cccs1: CSN=C(S)N=C1CC=CS1; 16.3; 15.6; <1
CSNC(=S)Nc1cccs1: CSNC(S)=Nc1cccs1; 8.4; 8.1; <1
CSNC(=S)Nc1cccs1: CSN=C(S)Nc1cccs1; 9.1; 8.4; <1
CSc1cccc(NC(=O)C[N+](=O)[O-])c1: CSc1cccc(NC(O)=C[N+](=O)[O-])c1; 9.0; 9.7; <1
CSc1cccc(NC(=O)C[N+](=O)[O-])c1: CSc1cccc(NC(=O)C=[N+]([O-])O)c1; 6.7; 7.0; <1
CSc1cccc(NC(=O)C[N+](=O)[O-])c1: CSc1cccc(N=C(O)C[N+](=O)[O-])c1; 11.8; 12.0; <1
CSc1cccc(NC(=O)C[N+](=O)[O-])c1: CSc1cccc(N=C(O)C=[N+]([O-])O)c1; 17.8; 18.8; <1
O=CC1CCCC(F)N1: OC=C1CCCC(F)N1; 5.6; 5.2; <1
CC(=O)Oc1coc(O)n1: C=C(O)Oc1coc(=O)[nH]1; 21.3; 21.4; <1
CC(=O)Oc1coc(O)n1: C=C(O)Oc1coc(O)n1; 26.3; 27.0; <1
CC(=O)Oc1coc(O)n1: CC(=O)Oc1coc(=O)[nH]1; -6.4; -6.8; >99